Conformers of CP(C)/C=C/[C@H](O)c1ccc(N)cc1 (calculated, isolated molecules, atoms numbered as in the SMILES, hydrogens last, ±0.004 eV):

| conformer | shape | ΔE (eV) |
| --- | --- | --- |
| 1 | C1-P2-C4-C5 138°; C4-C5-C6-O7 7°; C5-C6-O7-H24 -166°; C5-C6-C8-C9 63°; C10-C11-N12-H27 -157° | 0.000 |
| 2 | C1-P2-C4-C5 131°; C4-C5-C6-O7 136°; C5-C6-O7-H24 -179°; C5-C6-C8-C9 -101°; C10-C11-N12-H27 -156° | 0.022 |
| 3 | C1-P2-C4-C5 122°; C4-C5-C6-O7 -123°; C5-C6-O7-H24 54°; C5-C6-C8-C9 -62°; C10-C11-N12-H27 157° | 0.032 |
| 4 | C1-P2-C4-C5 -135°; C4-C5-C6-O7 -128°; C5-C6-O7-H24 -168°; C5-C6-C8-C9 74°; C10-C11-N12-H27 27° | 0.036 |
| 5 | C1-P2-C4-C5 70°; C4-C5-C6-O7 -122°; C5-C6-O7-H24 49°; C5-C6-C8-C9 -86°; C10-C11-N12-H27 -27° | 0.087 |